# Bond dissociation enthalpies, calculated (isolated molecules, 298.15 K, ±0.02 eV)

## OCC1(F)CSCC1NNC=NO

bond: radicals formed, bond dissociation enthalpy (eV)
- C-O: hydroxyl radical ([OH]) + [CH2]C1(F)CSCC1NNC=NO, 4.145
- C-C: [CH2]O + ON=CNNC1CSC[C]1F, 3.987
- C-F: OC[C]1CSCC1NNC=NO + fluorine atom ([F]), 4.962
- C-N: OCC1(F)[CH]CSC1 + [NH]NC=NO, 2.808
- N-N: [NH]C1CSCC1(F)CO + [NH]C=NO, 2.157
- C-N: [NH]NC1CSCC1(F)CO + [CH]=NO, 3.358
- N-O: [N]=CNNC1CSCC1(F)CO + hydroxyl radical ([OH]), 2.825
- O-H: [O]CC1(F)CSCC1NNC=NO + hydrogen atom ([H]), 4.637
- C-H: O[CH]C1(F)CSCC1NNC=NO + hydrogen atom ([H]), 3.997
- C-H: OCC1(F)[CH]SCC1NNC=NO + hydrogen atom ([H]), 3.889
- C-H: OCC1(F)CS[CH]C1NNC=NO + hydrogen atom ([H]), 3.983
- C-H: OCC1(F)CSC[C]1NNC=NO + hydrogen atom ([H]), 4.114
- N-H: OCC1(F)CSCC1[N]NC=NO + hydrogen atom ([H]), 3.481
- N-H: OCC1(F)CSCC1N[N]C=NO + hydrogen atom ([H]), 3.219
- C-H: OCC1(F)CSCC1NN[C]=NO + hydrogen atom ([H]), 4.700
- O-H: [O]N=CNNC1CSCC1(F)CO + hydrogen atom ([H]), 3.887

## OCC12CCCSC1CCCS2

- C-O: hydroxyl radical ([OH]) + [CH2]C12CCCSC1CCCS2, 4.062
- C-C: [CH2]O + C1CSC2CCCS[C]2C1, 3.444
- O-H: [O]CC12CCCSC1CCCS2 + hydrogen atom ([H]), 4.627
- C-H: O[CH]C12CCCSC1CCCS2 + hydrogen atom ([H]), 4.007
- C-H: OCC12[CH]CCSC1CCCS2 + hydrogen atom ([H]), 4.342
- C-H: OCC12C[CH]CSC1CCCS2 + hydrogen atom ([H]), 4.242
- C-H: OCC12CC[CH]SC1CCCS2 + hydrogen atom ([H]), 4.109
- C-H: OCC12CCCS[C]1CCCS2 + hydrogen atom ([H]), 3.970
- C-H: OCC12CCCSC1[CH]CCS2 + hydrogen atom ([H]), 4.295
- C-H: OCC12CCCSC1C[CH]CS2 + hydrogen atom ([H]), 4.271
- C-H: OCC12CCCSC1CC[CH]S2 + hydrogen atom ([H]), 4.057

## OCC1CC(B(O)O)C1

- C-O: hydroxyl radical ([OH]) + [CH2]C1CC(B(O)O)C1, 4.111
- C-C: [CH2]O + OB(O)C1C[CH]C1, 3.828
- C-B: OCC1C[CH]C1 + O[B]O, 4.459
- B-O: O[B]C1CC(CO)C1 + hydroxyl radical ([OH]), 6.416
- O-H: [O]CC1CC(B(O)O)C1 + hydrogen atom ([H]), 4.599
- C-H: O[CH]C1CC(B(O)O)C1 + hydrogen atom ([H]), 4.153
- C-H: OC[C]1CC(B(O)O)C1 + hydrogen atom ([H]), 4.276
- C-H: OCC1[CH]C(B(O)O)C1 + hydrogen atom ([H]), 4.290
- C-H: OCC1C[C](B(O)O)C1 + hydrogen atom ([H]), 4.036
- O-H: [O]B(O)C1CC(CO)C1 + hydrogen atom ([H]), 4.818

## OCC1CC(F)CCN1

- C-O: hydroxyl radical ([OH]) + [CH2]C1CC(F)CCN1, 4.146
- C-C: [CH2]O + FC1C[CH]NCC1, 3.523
- C-F: OCC1C[CH]CCN1 + fluorine atom ([F]), 4.970
- O-H: [O]CC1CC(F)CCN1 + hydrogen atom ([H]), 4.567
- C-H: O[CH]C1CC(F)CCN1 + hydrogen atom ([H]), 4.070
- C-H: OC[C]1CC(F)CCN1 + hydrogen atom ([H]), 3.967
- C-H: OCC1[CH]C(F)CCN1 + hydrogen atom ([H]), 4.393
- C-H: OCC1C[C](F)CCN1 + hydrogen atom ([H]), 4.255
- C-H: OCC1CC(F)[CH]CN1 + hydrogen atom ([H]), 4.366
- C-H: OCC1CC(F)C[CH]N1 + hydrogen atom ([H]), 3.990
- N-H: OCC1CC(F)CC[N]1 + hydrogen atom ([H]), 4.087

## OCC1CC(NCSc2nnns2)CCO1

- C-O: hydroxyl radical ([OH]) + [CH2]C1CC(NCSc2nnns2)CCO1, 4.132
- C-C: [CH2]O + [CH]1CC(NCSc2nnns2)CCO1, 3.726
- C-N: OCC1C[CH]CCO1 + [NH]CSc1nnns1, 3.700
- C-N: [NH]C1CCOC(CO)C1 + [CH2]Sc1nnns1, 3.486
- C-S: [CH2]NC1CCOC(CO)C1 + [S]c1nnns1, 3.011
- C-S: OCC1CC(NC[S])CCO1 + [c]1nnns1, 4.069
- O-H: [O]CC1CC(NCSc2nnns2)CCO1 + hydrogen atom ([H]), 4.562
- C-H: O[CH]C1CC(NCSc2nnns2)CCO1 + hydrogen atom ([H]), 4.099
- C-H: OC[C]1CC(NCSc2nnns2)CCO1 + hydrogen atom ([H]), 4.197
- C-H: OCC1[CH]C(NCSc2nnns2)CCO1 + hydrogen atom ([H]), 4.356
- C-H: OCC1C[C](NCSc2nnns2)CCO1 + hydrogen atom ([H]), 4.011
- N-H: OCC1CC([N]CSc2nnns2)CCO1 + hydrogen atom ([H]), 4.243
- C-H: OCC1CC(N[CH]Sc2nnns2)CCO1 + hydrogen atom ([H]), 3.917
- C-H: OCC1CC(NCSc2nnns2)[CH]CO1 + hydrogen atom ([H]), 4.382
- C-H: OCC1CC(NCSc2nnns2)C[CH]O1 + hydrogen atom ([H]), 4.190

## OCC1CC2CC2C1

- C-O: hydroxyl radical ([OH]) + [CH2]C1CC2CC2C1, 4.084
- C-C: [CH2]O + [CH]1CC2CC2C1, 3.645
- O-H: [O]CC1CC2CC2C1 + hydrogen atom ([H]), 4.528
- C-H: O[CH]C1CC2CC2C1 + hydrogen atom ([H]), 4.123
- C-H: OC[C]1CC2CC2C1 + hydrogen atom ([H]), 4.183
- C-H: OCC1[CH]C2CC2C1 + hydrogen atom ([H]), 4.203
- C-H: OCC1C[C]2CC2C1 + hydrogen atom ([H]), 4.734
- C-H: OCC1CC2[CH]C2C1 + hydrogen atom ([H]), 4.660